A distorted molecule, calculated positions (Å) and forces (eV/Å, ±0.009). Atoms in the order of the SMILES, hydrogens last

C/C(=C\CN)c1ccccc1

Energy above the relaxed shape: 8.335 eV

Positions:
C1 -0.695 -0.707 1.797
C2 -0.495 -0.370 0.460
C3 -1.490 0.582 0.052
C4 -2.833 1.099 0.383
N5 -3.095 2.503 0.349
C6 0.748 -0.369 -0.311
C7 1.325 0.387 -1.069
C8 2.771 0.287 -1.661
C9 3.197 -0.988 -1.518
C10 2.630 -1.917 -0.606
C11 1.436 -1.742 0.046
H12 -0.759 -1.794 1.747
H13 -1.497 -0.469 2.239
H14 -0.017 -0.581 2.433
H15 -1.234 0.986 -1.242
H16 -3.582 0.432 -0.349
H17 -2.822 0.689 1.422
H18 -2.089 2.880 0.990
H19 -2.780 2.905 -0.657
H20 0.968 1.566 -1.291
H21 3.010 0.908 -2.327
H22 4.305 -0.958 -1.866
H23 2.967 -2.984 -0.474
H24 0.841 -2.408 0.583

Forces:
C1 0.827 -6.643 -4.107
C2 -4.040 7.988 -3.564
C3 3.773 -0.286 -6.780
C4 -0.847 -4.423 0.079
N5 5.017 3.001 -0.243
C6 -3.042 -10.752 7.997
C7 6.401 11.783 -7.636
C8 -7.869 -6.470 6.159
C9 4.494 1.303 0.023
C10 -0.899 -3.141 0.867
C11 0.626 4.923 -3.415
H12 -0.167 -0.710 0.681
H13 -6.363 2.321 2.514
H14 6.289 1.483 4.770
H15 -0.604 -1.044 3.655
H16 1.483 1.939 2.096
H17 -1.672 0.704 -0.258
H18 -3.828 -0.868 -2.262
H19 -0.913 -1.338 2.688
H20 0.231 -3.326 0.712
H21 2.438 5.010 -4.734
H22 -1.795 -1.601 0.384
H23 0.606 1.405 -0.478
H24 -0.146 -1.258 0.851